# Geometry (calculated, isolated molecules, Å, at the energy minimum)

14
C3H4N2O5
O -1.979 -0.684 -2.897
O 2.936 1.227 2.151
N -1.244 -0.230 -2.038
H -0.880 -2.118 -1.215
H -1.136 0.761 0.743
C -1.055 -1.123 -0.827
C 0.816 0.930 1.429
O 2.543 -0.470 0.849
O -0.699 0.855 -2.040
O 0.036 -0.741 -0.076
H -2.001 -1.066 -0.288
H 0.603 1.790 2.038
N 2.197 0.523 1.471
C -0.137 0.344 0.702

Structure: O=[N+]([O-])/C=C\OC[N+](=O)[O-]

21
C8H8N2O3
O -3.908 -1.429 -0.131
N -3.304 -0.397 -0.390
C 0.337 0.237 1.676
H 0.918 2.401 0.100
C 1.056 0.264 0.354
C 1.283 1.466 -0.304
H 2.168 2.376 -2.037
H 2.602 -1.701 -1.915
C -2.039 -0.135 0.254
C 1.539 -0.901 -0.230
O -3.691 0.463 -1.172
H -1.576 0.776 -0.077
H 1.381 -1.863 0.237
C -1.583 -1.022 1.146
N 2.451 0.342 -2.076
H 1.053 0.209 2.495
O -0.455 -0.936 1.856
C 1.983 1.452 -1.505
H -2.146 -1.917 1.360
C 2.221 -0.808 -1.436
H -0.290 1.124 1.794

Structure: O=[N+]([O-])/C=C/OCc1ccncc1

21
C8H8N2O3
C 0.160 0.327 1.891
H 2.071 1.399 -1.972
N -1.698 -0.558 3.242
H 1.107 2.009 0.252
H 2.252 -0.368 -3.695
H -1.073 -2.308 -2.276
H 0.347 -1.000 3.521
H 1.232 0.312 1.718
C 0.301 0.538 -1.089
O -1.933 -1.200 4.261
O -2.546 -0.048 2.523
O -0.562 1.124 1.104
C 0.136 1.606 -0.043
C -0.590 -0.525 -1.182
N 0.599 -1.420 -3.073
C 1.446 -0.393 -2.973
H -0.476 2.423 -0.419
C -0.310 -0.429 2.890
H -1.414 -0.619 -0.488
C 1.344 0.599 -2.006
C -0.396 -1.469 -2.184

Structure: O=[N+]([O-])/C=C\OCc1ccncc1

16
C3H6BNO5
C -0.281 -1.010 0.393
H -3.211 -0.965 -2.048
O 0.707 -1.180 1.321
H 0.391 0.707 -0.624
H 2.566 -0.711 1.893
B -1.586 -0.064 -1.509
O 2.303 1.904 1.377
H -1.135 1.594 -2.450
H 2.165 -0.220 0.212
O -2.497 -1.074 -1.418
O -1.798 0.904 -2.450
H -1.035 -1.773 0.515
C -0.367 -0.065 -0.548
O 0.502 1.238 2.398
C 1.792 -0.346 1.226
N 1.485 1.061 1.712

Structure: O=[N+]([O-])CO/C=C/B(O)O